Calculated positions (Å), relaxed positions (Å), forces (eV/Å, ±0.009) and work on the way back, half of force times distance (eV), distorted molecules. Atoms in the order of the SMILES, hydrogens last

CP(C)C/C(=N/O)[C@H]1CO1

22
positions, relaxed positions, forces, work
C 1.041 -1.791 -0.560 1.027 -1.822 -0.586 -1.620 -1.811 -1.331 0.057
P 0.701 -1.558 1.199 0.693 -1.586 1.204 0.803 -0.995 0.544 0.012
C -0.983 -2.250 1.253 -1.033 -2.203 1.254 -1.086 3.295 -1.319 0.104
C 0.386 0.241 1.363 0.369 0.249 1.301 0.454 0.579 -1.221 0.036
C -0.363 0.821 0.248 -0.387 0.840 0.161 -2.724 -0.145 -1.006 0.075
N -1.711 0.817 0.299 -1.665 0.878 0.239 3.624 0.954 -1.372 0.154
O -2.147 1.476 -0.929 -2.225 1.458 -0.920 -2.410 -0.719 1.234 0.106
C 0.408 1.316 -0.972 0.352 1.355 -1.024 -4.388 -2.523 -1.758 0.119
C 1.222 2.424 -0.896 1.252 2.504 -0.877 2.617 5.038 0.338 0.244
O 1.785 1.144 -1.093 1.770 1.182 -1.010 1.090 -0.409 1.033 0.027
H 0.218 -1.432 -1.240 0.216 -1.454 -1.217 0.529 -0.329 0.705 0.011
H 1.142 -2.926 -0.769 1.145 -2.890 -0.764 0.022 1.866 0.419 0.035
H 1.907 -1.271 -0.860 1.952 -1.321 -0.864 1.216 0.340 -0.280 0.019
H -1.021 -3.263 1.049 -1.023 -3.272 1.037 0.236 -2.038 -0.442 0.012
H -1.394 -2.074 2.223 -1.444 -2.064 2.253 -0.364 0.077 0.677 0.020
H -1.651 -1.694 0.485 -1.675 -1.694 0.535 0.907 -0.900 1.190 0.019
H -0.230 0.347 2.208 -0.185 0.405 2.227 -0.391 0.213 1.483 0.011
H 1.308 0.848 1.409 1.339 0.736 1.392 -0.119 -0.696 0.518 0.033
H -3.141 1.411 -0.786 -3.164 1.410 -0.731 1.914 0.243 -0.496 -0.036
H -0.114 1.127 -1.947 -0.116 1.192 -1.984 0.299 0.154 1.170 -0.017
H 1.363 2.940 0.090 1.381 2.946 0.103 0.098 -0.929 -0.626 -0.006
H 1.438 3.191 -1.697 1.420 3.154 -1.726 -0.706 -1.262 0.542 0.022

Sum of the work: 1.057 eV. Energy above the relaxed shape: 1.063 eV

CC#C[C@H]1COC(=O)[C@@H]1B(O)O

21
positions, relaxed positions, forces, work
C -2.424 -1.674 -2.791 -2.290 -1.541 -2.696 9.218 -6.103 9.635 0.669
C -1.599 -0.880 -1.651 -1.598 -0.725 -1.703 0.501 3.562 1.117 0.247
C -1.071 0.023 -0.908 -1.003 -0.050 -0.901 -1.434 -3.021 -4.541 0.046
C -0.227 0.988 -0.160 -0.300 0.753 0.090 -10.473 -22.496 12.439 4.580
C -1.143 1.279 1.029 -1.226 1.269 1.198 -4.189 1.930 1.702 0.308
O -0.251 1.433 2.200 -0.381 1.470 2.345 -11.883 9.464 0.234 0.964
C 0.604 0.688 2.298 0.724 0.710 2.240 12.443 -7.651 -4.576 0.795
O 1.618 0.754 2.963 1.546 0.652 3.119 -0.139 -0.442 2.062 0.188
C 0.767 -0.105 0.794 0.762 0.005 0.906 0.196 3.426 1.616 0.278
B 2.279 -0.217 0.344 2.234 -0.100 0.316 -11.643 0.762 -10.019 0.447
O 3.273 -0.200 0.946 3.316 -0.135 1.127 11.874 -0.847 3.241 0.521
O 2.345 -0.133 -1.088 2.373 -0.159 -1.033 3.842 -1.320 -0.142 0.067
H -1.529 -2.534 -2.925 -1.681 -2.398 -2.977 -2.920 2.057 -0.636 0.378
H -2.628 -1.109 -3.470 -2.494 -0.960 -3.594 -2.004 6.116 -8.022 0.819
H -3.198 -2.075 -2.286 -3.236 -1.909 -2.305 -2.634 -1.523 1.164 -0.087
H 0.117 1.640 -0.513 0.170 1.605 -0.407 9.297 16.521 -9.313 -0.536
H -2.131 0.627 1.438 -1.984 0.528 1.449 3.355 0.428 -1.617 0.217
H -1.842 2.226 0.896 -1.699 2.218 0.967 2.280 -1.030 0.425 0.182
H 0.394 -0.993 1.233 0.414 -1.017 1.098 -1.333 -1.555 -1.243 0.089
H 3.148 -0.052 1.811 3.057 0.009 2.049 -0.349 0.796 5.420 0.685
H 3.376 -0.331 -1.372 3.295 -0.224 -1.291 -4.005 0.927 1.055 0.255

Sum of the work: 11.113 eV. Energy above the relaxed shape: 10.244 eV

C=C/C=C(/C=O)c1ccc(C(F)(F)F)cc1

25
positions, relaxed positions, forces, work
C 2.008 3.184 1.785 2.008 3.184 1.785 -0.001 -0.012 0.007 0.000
C 1.304 2.137 1.334 1.304 2.137 1.334 -0.028 0.042 -0.015 0.000
C 0.942 1.028 2.191 0.942 1.028 2.191 -0.107 -0.109 -0.253 0.000
C 0.273 -0.092 1.831 0.273 -0.092 1.831 -1.061 -0.461 -0.697 0.000
C -0.058 -1.030 2.925 -0.058 -1.030 2.925 0.126 0.096 0.015 0.000
O -0.691 -2.052 2.794 -0.691 -2.052 2.794 -0.052 -0.049 0.000 0.000
C -0.243 -0.450 0.429 -0.137 -0.420 0.452 8.099 2.487 1.789 0.487
C -1.451 -0.803 0.175 -1.451 -0.803 0.175 -4.902 -1.343 -0.592 0.000
C -1.839 -1.101 -1.124 -1.839 -1.101 -1.124 -0.103 -0.198 -0.953 0.000
C -0.910 -1.036 -2.155 -0.910 -1.036 -2.155 -0.629 -0.112 0.225 0.000
C -1.320 -1.312 -3.570 -1.320 -1.312 -3.570 -0.036 0.000 0.018 0.000
F -2.464 -1.997 -3.641 -2.464 -1.997 -3.641 0.015 0.006 -0.014 0.000
F -1.501 -0.174 -4.259 -1.501 -0.174 -4.259 0.009 -0.016 0.005 0.000
F -0.390 -2.014 -4.229 -0.390 -2.014 -4.229 -0.014 0.004 0.013 0.000
C 0.408 -0.678 -1.892 0.408 -0.678 -1.892 0.637 0.209 0.389 0.000
C 0.789 -0.375 -0.593 0.789 -0.375 -0.593 -1.749 -0.444 -0.090 0.000
H 2.259 4.012 1.140 2.259 4.012 1.140 0.007 0.011 -0.007 0.000
H 2.346 3.229 2.812 2.346 3.229 2.812 -0.001 0.000 0.000 0.000
H 0.974 2.112 0.303 0.974 2.112 0.303 -0.001 -0.003 0.009 0.000
H 1.212 1.127 3.239 1.212 1.127 3.239 0.052 -0.056 -0.019 0.000
H 0.325 -0.721 3.914 0.325 -0.721 3.914 0.012 -0.019 0.035 0.000
H -2.170 -0.870 0.978 -2.170 -0.870 0.978 -0.118 -0.033 -0.047 0.000
H -2.857 -1.391 -1.334 -2.857 -1.391 -1.334 0.009 0.000 -0.026 0.000
H 1.132 -0.650 -2.694 1.132 -0.650 -2.694 -0.005 -0.002 -0.032 0.000
H 1.818 -0.117 -0.381 1.818 -0.117 -0.381 -0.159 0.001 0.244 0.000

Sum of the work: 0.487 eV. Energy above the relaxed shape: 0.454 eV